**Calculated electron affinities of radicals (gas phase, 298.15 K, machine-learned potential, ±0.02 eV)**

radical	anion	electron affinity (eV)
CC[C](N)C(=O)OC	CC[C-](N)C(=O)OC	0.912
CCC([NH])C(=O)OC	CCC([NH-])C(=O)OC	1.223
CC[C](N)C(=O)OCF	CC[C-](N)C(=O)OCF	1.294
CCC([NH])C(=O)OCF	CCC([NH-])C(=O)OCF	1.488